# Conformers (calculated, gas phase, atoms numbered as in the SMILES, hydrogens last, ±0.004 eV)

## O=C1N[C@@H]([C@H]2CO2)[C@@H]1C1CC1

conformer,shape,energy above the lowest (eV)
1,N3-C4-C5-C6 -152°; C4-C8-C9-C10 -71°,0.000
2,N3-C4-C5-C6 -157°; C4-C8-C9-C10 164°,0.035
3,N3-C4-C5-C6 -18°; C4-C8-C9-C10 -142°,0.040

## O=C1N[C@@H]([C@H]2CO2)[C@H]1C1CC1

conformer,shape,energy above the lowest (eV)
1,N3-C4-C5-C6 -156°; C4-C8-C9-C10 77°,0.000
2,N3-C4-C5-C6 -156°; C4-C8-C9-C10 -159°,0.046
3,N3-C4-C5-C6 -30°; C4-C8-C9-C10 -162°,0.068
4,N3-C4-C5-C6 -39°; C4-C8-C9-C10 146°,0.079
5,N3-C4-C5-C6 -152°; C4-C8-C9-C10 -34°,0.201